Tautomeric equilibria (computed, gas phase, 298.15 K, machine-learned potential, ±1.9 kJ/mol)

tautomer A,tautomer B,ΔH (A to B) (kJ/mol),ΔG (A to B) (kJ/mol),B at equilibrium (%)
N#Cc1ccc(CC(C#N)C(=O)O)cc1,N#CC(Cc1ccc(C#N)cc1)=C(O)O,61,60,<1
COC(=O)CC(O)CC=O,COC(O)=CC(O)C=CO,154,152,<1
COC(=O)CC(O)CC=O,COC(=O)CC(O)C=CO,25,27,<1
COC(=O)CC(O)CC=O,COC(O)=CC(O)CC=O,103,104,<1